Calculated proton affinities of N#CC[SiH2]C1CO1 (isolated molecules, 298.15 K, ±0.4 kcal/mol)

| ion formed | atom | proton affinity (kcal/mol) |
| --- | --- | --- |
| [NH+]#CC[SiH2]C1CO1 | N | 197.2 |
| N#CC[SiH2]C1C[OH+]1 | O | 194.3 |